Calculated reaction thermochemistry (gas phase, 298.15 K, from a machine-learned potential, ±0.03 eV)

reaction	type	reaction enthalpy (eV)
CCc1nc(C(C)=O)cs1 + C -> CC + CC(=O)c1csc(C)n1	exchange of groups with methane	0.117
COc1cccc(C(=O)OCF)c1 + O[N+](=O)[O-] -> COc1ccc([N+](=O)[O-])c(C(=O)OCF)c1 + O	nitration of the aromatic ring with nitric acid	-1.041
O=C(O)c1cc(C(F)(F)F)ccn1 + CN -> CNC(=O)c1cc(C(F)(F)F)ccn1 + O	condensation of the acid with methylamine	-0.453
O=C(CO)C(O)Br + N -> NC(O)C(=O)CO + Br	exchange of bromine for amino	-0.027
C#Cc1ccc2c(Cl)c[nH]c2c1 + O[N+](=O)[O-] -> C#Cc1cc([N+](=O)[O-])c2c(Cl)c[nH]c2c1 + O	nitration of the aromatic ring with nitric acid	-0.996
C=CC(=C)C(=C)C + BrBr -> C=C(C)C(=C)C(Br)CBr	addition of bromine to the C=C bond	-1.114
Nc1ccc(C2CCCO2)cc1 + ClCl -> Nc1ccc(C2(Cl)CCCO2)cc1 + Cl	chlorination of a saturated carbon	-1.558
C#CC1CCCC(C(F)(F)F)N1 + C -> C#C + CC1CCCC(C(F)(F)F)N1	exchange of groups with methane	0.199
CC#CNC(=S)NC#N + O -> CC#CNC(=S)NC(N)=O	addition of water to the C≡N bond	-1.599
COCOC(=O)C(O)Cl + C -> CC(O)Cl + COCOC=O	exchange of groups with methane	0.238
O=[N+]([O-])OCCOc1ccccc1 + ClCl -> O=[N+]([O-])OCCOc1cccc(Cl)c1 + Cl	chlorination of the aromatic ring	-1.271
CC(=O)OC1CCN(C2CC2)C(=O)C1 + ClCl -> CC(=O)OC1(Cl)CCN(C2CC2)C(=O)C1 + Cl	chlorination of a saturated carbon	-1.237